## Bond dissociation enthalpy by substituent, calculated (gas phase, 298.15 K, from a machine-learned potential, ±0.02 eV)

| substituent | molecule | product | bond dissociation enthalpy (eV) |
| --- | --- | --- | --- |
| acetamido | CC(=O)NN1CCC(N)C1 | CC(=O)NN1CC[C](N)C1 + [H] | 3.955 |
| nitro | NC1CCN([N+](=O)[O-])C1 | N[C]1CCN([N+](=O)[O-])C1 + [H] | 3.959 |
| methylsulfonyl | CS(=O)(=O)N1CCC(N)C1 | CS(=O)(=O)N1CC[C](N)C1 + [H] | 3.974 |
| mercapto | NC1CCN(S)C1 | N[C]1CCN(S)C1 + [H] | 3.982 |
| benzyl | NC1CCN(Cc2ccccc2)C1 | N[C]1CCN(Cc2ccccc2)C1 + [H] | 3.987 |
| chloro | NC1CCN(Cl)C1 | N[C]1CCN(Cl)C1 + [H] | 3.993 |
| acetoxy | CC(=O)ON1CCC(N)C1 | CC(=O)ON1CC[C](N)C1 + [H] | 3.996 |
| acetyl | CC(=O)N1CCC(N)C1 | CC(=O)N1CC[C](N)C1 + [H] | 4.007 |

| substituent | molecule | product | bond dissociation enthalpy (eV) |
| --- | --- | --- | --- |
| fluoro | COc1cccc(C(=O)NCF)c1 | COc1cccc([C]=O)c1 + [NH]CF | 4.122 |
| hydroxymethyl | COc1cccc(C(=O)NCCO)c1 | COc1cccc([C]=O)c1 + [NH]CCO | 4.156 |
| methyl | CCNC(=O)c1cccc(OC)c1 | CC[NH] + COc1cccc([C]=O)c1 | 4.176 |
| ethyl | CCCNC(=O)c1cccc(OC)c1 | CCC[NH] + COc1cccc([C]=O)c1 | 4.178 |
| isopropyl | COc1cccc(C(=O)NCC(C)C)c1 | COc1cccc([C]=O)c1 + CC(C)C[NH] | 4.186 |
| mercapto | COc1cccc(C(=O)NCS)c1 | COc1cccc([C]=O)c1 + [NH]CS | 4.187 |
| amino | COc1cccc(C(=O)NCN)c1 | COc1cccc([C]=O)c1 + [NH]CN | 4.194 |
| phenyl | COc1cccc(C(=O)NCc2ccccc2)c1 | COc1cccc([C]=O)c1 + [NH]Cc1ccccc1 | 4.203 |

| substituent | molecule | product | bond dissociation enthalpy (eV) |
| --- | --- | --- | --- |
| aminomethyl | NCCNS(=O)(=O)c1cccc(CN)c1 | NCCN[S](=O)=O + NCc1c[c]ccc1 | 3.686 |
| hydroxymethyl | NCc1cccc(S(=O)(=O)NCCO)c1 | NCc1c[c]ccc1 + O=[S](=O)NCCO | 3.712 |
| mercapto | NCc1cccc(S(=O)(=O)NCS)c1 | NCc1c[c]ccc1 + O=[S](=O)NCS | 3.727 |
| chloro | NCc1cccc(S(=O)(=O)NCCl)c1 | NCc1c[c]ccc1 + O=[S](=O)NCCl | 3.739 |
| fluoro | NCc1cccc(S(=O)(=O)NCF)c1 | NCc1c[c]ccc1 + O=[S](=O)NCF | 3.744 |
| acetyl | CC(=O)CNS(=O)(=O)c1cccc(CN)c1 | CC(=O)CN[S](=O)=O + NCc1c[c]ccc1 | 3.758 |
| methylsulfonyl | CS(=O)(=O)CNS(=O)(=O)c1cccc(CN)c1 | CS(=O)(=O)CN[S](=O)=O + NCc1c[c]ccc1 | 3.793 |
| acetamido | CC(=O)NCNS(=O)(=O)c1cccc(CN)c1 | CC(=O)NCN[S](=O)=O + NCc1c[c]ccc1 | 3.815 |